**Computed heats of reaction (gas phase, 298.15 K, machine-learned potential, ±3 kJ/mol)**

reaction	type	reaction enthalpy (kJ/mol)	ΔG (kJ/mol)
CC + CC(=O)OC1CCCC(NC=O)O1 ⇌ CC(=O)NC1CCCC(OC(C)=O)O1 + C	reverse of the exchange of groups with methane	-39.3	-37.5
CC(=O)NC1CC(Cl)CC(OC(C)=O)O1 + Cl ⇌ CC(=O)NC1CCCC(OC(C)=O)O1 + ClCl	reverse of the chlorination of a saturated carbon	119.7	117.3
CC(=O)NC1CCCC(O)O1 + CC(=O)O ⇌ CC(=O)NC1CCCC(OC(C)=O)O1 + O	reverse of the hydrolysis of the C(=O)-O bond	-0.2	5.7
CC(=O)O + CC(=O)OC1CCCC(N)O1 ⇌ CC(=O)NC1CCCC(OC(C)=O)O1 + O	reverse of the hydrolysis of the C(=O)-N bond	-6.8	-1.9
CC1CN(S(C)(=O)=O)CCO1 + NC=O ⇌ CS(=O)(=O)N1CCOC(C(N)=O)C1 + C	reverse of the exchange of groups with methane	-29.3	-19.2
CS(=O)(=O)N1CCOC(C(N)=O)C1Cl + Cl ⇌ CS(=O)(=O)N1CCOC(C(N)=O)C1 + ClCl	reverse of the chlorination of a saturated carbon	118.9	114.4
CS(=O)(=O)N1CCOC(C(=O)O)C1 + N ⇌ CS(=O)(=O)N1CCOC(C(N)=O)C1 + O	reverse of the hydrolysis of the C(=O)-N bond	-23.4	-25.2
CS(=O)(=O)N1CCOC(Cl)(C(N)=O)C1 + Cl ⇌ CS(=O)(=O)N1CCOC(C(N)=O)C1 + ClCl	reverse of the chlorination of a saturated carbon	124.0	120.8
O=C1CCC=CC1O + O ⇌ O=C1CCC(O)CC1O	reverse of the loss of water	-51.0	-2.3
O=C1CCC(=O)C(O)C1 + [H][H] ⇌ O=C1CCC(O)CC1O	reverse of the loss of hydrogen from the alcohol	-72.2	-33.5
COC1(O)CCC(O)CC1O ⇌ O=C1CCC(O)CC1O + CO	reverse of the addition of methanol to the carbonyl group	46.8	-12.4
N#CC1(O)CCC(O)CC1O ⇌ O=C1CCC(O)CC1O + C#N	reverse of the addition of hydrogen cyanide to the carbonyl group	57.6	6.8
NC(=O)Cc1noc([N+](=O)[O-])n1 + O ⇌ NC(=O)Cc1ncon1 + O[N+](=O)[O-]	reverse of the nitration of the aromatic ring with nitric acid	61.0	56.1
NC(=O)Cc1noc(Cl)n1 + Cl ⇌ NC(=O)Cc1ncon1 + ClCl	reverse of the chlorination of the aromatic ring	104.9	102.7
N + O=C(O)Cc1ncon1 ⇌ NC(=O)Cc1ncon1 + O	reverse of the hydrolysis of the C(=O)-N bond	-13.0	-12.3
CCc1ncon1 + NC=O ⇌ NC(=O)Cc1ncon1 + C	reverse of the exchange of groups with methane	-32.9	-22.0
O=[N+]([O-])C1CS(=O)CS1 + O ⇌ O=[N+]([O-])C1CSCS1 + OO	reverse of the oxidation of the sulfur atom with hydrogen peroxide	214.1	207.9
O=[N+]([O-])C1CSCS1=O + O ⇌ O=[N+]([O-])C1CSCS1 + OO	reverse of the oxidation of the sulfur atom with hydrogen peroxide	204.3	198.0
O=[N+]([O-])C1SCSC1Cl + Cl ⇌ O=[N+]([O-])C1CSCS1 + ClCl	reverse of the chlorination of a saturated carbon	110.2	108.6
O=[N+]([O-])C1(Cl)CSCS1 + Cl ⇌ O=[N+]([O-])C1CSCS1 + ClCl	reverse of the chlorination of a saturated carbon	95.7	92.9
ClC1CCC=CC1C1CC1 + Cl ⇌ C1=CC(C2CC2)CCC1 + ClCl	reverse of the chlorination of a saturated carbon	132.5	129.7
OC1CCCCC1C1CC1 ⇌ C1=CC(C2CC2)CCC1 + O	reverse of the addition of water to the C=C bond	48.8	-0.8
ClC1(C2CC2)C=CCCC1 + Cl ⇌ C1=CC(C2CC2)CCC1 + ClCl	reverse of the chlorination of a saturated carbon	136.9	132.4
BrC1CCCC(C2CC2)C1 ⇌ C1=CC(C2CC2)CCC1 + Br	reverse of the addition of hydrogen bromide to the C=C bond	79.4	33.4
Sc1ccc(CCCl)[nH]1 ⇌ C=Cc1ccc(S)[nH]1 + Cl	reverse of the addition of hydrogen chloride to the C=C bond	50.6	5.5
Sc1ccc(C(Br)CBr)[nH]1 ⇌ C=Cc1ccc(S)[nH]1 + BrBr	reverse of the addition of bromine to the C=C bond	104.6	57.0
C=Cc1[nH]c(S)cc1[N+](=O)[O-] + O ⇌ C=Cc1ccc(S)[nH]1 + O[N+](=O)[O-]	reverse of the nitration of the aromatic ring with nitric acid	123.1	117.6
C=Cc1[nH]c(S)cc1Cl + Cl ⇌ C=Cc1ccc(S)[nH]1 + ClCl	reverse of the chlorination of the aromatic ring	115.4	114.0
OC1CCCCC1S ⇌ O=C1CCCCC1S + [H][H]	reverse of the hydrogenation of the C=O bond	76.0	36.8
O=C1CCCC(Cl)C1S + Cl ⇌ O=C1CCCCC1S + ClCl	reverse of the chlorination of a saturated carbon	124.5	121.2
ON=C1CCCCC1S + O ⇌ O=C1CCCCC1S + NO	reverse of the oxime formation	46.0	39.3
N#CC1(O)CCCCC1S ⇌ O=C1CCCCC1S + C#N	reverse of the addition of hydrogen cyanide to the carbonyl group	66.4	15.9